Deprotonation enthalpies (computed, gas phase, 298.15 K, from a machine-learned potential, ±0.6 kcal/mol):

CC(=O)Nc1ccccc1C:

| ion formed | atom | deprotonation enthalpy (kcal/mol) |
| --- | --- | --- |
| CC(=O)[N-]c1ccccc1C | N | 348.2 |
| [CH2-]C(=O)Nc1ccccc1C | C | 367.3 |

CC(=O)Nc1ccccc1C(=O)O:

| ion formed | atom | deprotonation enthalpy (kcal/mol) |
| --- | --- | --- |
| CC(=O)Nc1ccccc1C(=O)[O-] | O | 326.9 |
| CC(=O)[N-]c1ccccc1C(=O)O | N | 329.6 |
| [CH2-]C(=O)Nc1ccccc1C(=O)O | C | 363.8 |

CC(=O)Nc1ccccc1C(C)(C)C:

| ion formed | atom | deprotonation enthalpy (kcal/mol) |
| --- | --- | --- |
| CC(=O)[N-]c1ccccc1C(C)(C)C | N | 344.2 |
| [CH2-]C(=O)Nc1ccccc1C(C)(C)C | C | 366.9 |

CC(=O)Nc1ccccc1C(C)=O:

| ion formed | atom | deprotonation enthalpy (kcal/mol) |
| --- | --- | --- |
| CC(=O)[N-]c1ccccc1C(C)=O | N | 346.8 |
| [CH2-]C(=O)c1ccccc1NC(C)=O | C | 349.2 |
| [CH2-]C(=O)Nc1ccccc1C(C)=O | C | 364.6 |

CC(=O)Nc1ccccc1C(F)(F)F:

| ion formed | atom | deprotonation enthalpy (kcal/mol) |
| --- | --- | --- |
| CC(=O)[N-]c1ccccc1C(F)(F)F | N | 339.6 |
| [CH2-]C(=O)Nc1ccccc1C(F)(F)F | C | 361.5 |

CC(=O)Nc1ccccc1C1CC1:

| ion formed | atom | deprotonation enthalpy (kcal/mol) |
| --- | --- | --- |
| CC(=O)[N-]c1ccccc1C1CC1 | N | 349.8 |
| [CH2-]C(=O)Nc1ccccc1C1CC1 | C | 367.7 |